Electron affinities of radicals, computed (gas phase, 298.15 K, from a machine-learned potential, ±2 kJ/mol)

| radical | anion | electron affinity (kJ/mol) |
| --- | --- | --- |
| [CH2]C(=O)N(C)CP(C)C | [CH2-]C(=O)N(C)CP(C)C | 170 |